Enthalpies of isomers, calculated (gas phase, 298.15 K)

C13H24N2 (±0.7 kcal/mol):

isomer: relative enthalpy (kcal/mol)
C1CC[C@]23NCCC[C@@H]2CCC[C@@H]3NC1: 0.0
C1CC[C@H]2C[C@H]3NCC[C@H]3CC[C@@H]2NC1: 5.8
C1C[C@H]2CNC[C@H]3NCCC[C@H]3C[C@@H]2C1: 5.9
C1CC[C@H]2CNC[C@H]3NCC[C@@H]3[C@H]2CC1: 8.5

C15H17N5O3 (±1 kcal/mol):

O=C(N[C@H]1CC[C@H](C(=O)Nc2ccccc2)CO1)c1c[nH]nn1: 0.0
O=C(Nc1ccccc1C(=O)N[C@H]1CCCCN1)c1ncno1: 4.0
Nc1c(/C(=N/C2CCC2)NC(=O)O)nnc2ccc(CO)cc12: 10.9
CNCC(=O)c1cccc(N(CC(=O)n2cnnc2)C(C)=O)c1: 12.1
CNc1c(NC(=O)CC(=O)c2cnn[nH]2)ccc2c1OCCC2: 14.2
CCOc1[nH]nc2c1CNCN2COc1ccc2ncoc2c1: 38.8
COc1ccc([C@H](NC(C)=O)N[C@@H]2Cc3cnnnc3O2)cc1: 41.0
O=C(N[C@]12NCCC[C@H]1CN2)c1ccnc(Oc2ccon2)c1: 50.5
N#C[C@H]1NO[C@H]2C[C@H]([C@@H](C=O)Cc3cnncc3C=O)NC[C@@H]12: 89.6

C15H18O3 (±0.3 kcal/mol):

O=C(O[C@H]1CC[C@@H]2COCC[C@@H]21)c1ccccc1: 0.0
O=C(O[C@H]1CC[C@H]2COCC[C@H]21)c1ccccc1: 0.7
O=C(O[C@H]1CC[C@@H]2COCC[C@H]21)c1ccccc1: 1.4
O=C(O[C@H]1CC[C@H]2COCC[C@@H]21)c1ccccc1: 1.5

C14H23ClN5O2P (±0.3 kcal/mol):

CP(C)[C@]1(C(=O)Cc2onnc2Cl)CCN(CN)[C@@H]2NCC[C@@H]21: 0.0
CP(C)[C@]1(C(=O)Cc2onnc2Cl)CCN(CN)[C@H]2NCC[C@H]21: 2.3
CP(C)[C@]1(C(=O)Cc2onnc2Cl)CCN(CN)[C@@H]2NCC[C@H]21: 3.1
CP(C)[C@]1(C(=O)Cc2onnc2Cl)CCN(CN)[C@H]2NCC[C@@H]21: 4.2